# Heats of reaction (calculated, gas phase, 298.15 K, ±0.6 kcal/mol)

{"reaction": "Fc1cnsc1S + O[N+](=O)[O-] = O=[N+]([O-])c1nsc(S)c1F + O", "type": "nitration of the aromatic ring with nitric acid", "delta_h_kcal_per_mol": -21.1, "delta_g_kcal_per_mol": -19.8}